**Vibrations, computed (gas phase, harmonic)**

c1nncn1CCC[C@@H]1CC[C@H]2CCCCN[C@H]21, C14H24N4

Frequencies (harmonic, cm-1): 23, 29, 38, 52, 86, 110, 134, 174, 192, 245, 251, 274, 304, 323, 329, 335, 394, 409, 428, 492, 511, 541, 561, 596, 651, 691, 703, 739, 762, 817, 825, 832, 853, 855, 866, 872, 896, 912, 953, 957, 970, 986, 988, 1011, 1018, 1035, 1055, 1071, 1079, 1092, 1096, 1116, 1128, 1136, 1151, 1166, 1190, 1194, 1207, 1208, 1226, 1234, 1245, 1267, 1273, 1294, 1306, 1309, 1319, 1325, 1348, 1352, 1356, 1364, 1370, 1381, 1383, 1385, 1399, 1402, 1408, 1411, 1419, 1432, 1480, 1484, 1489, 1490, 1492, 1492, 1498, 1500, 1501, 1502, 1508, 1567, 3000, 3004, 3009, 3009, 3012, 3016, 3018, 3020, 3026, 3032, 3042, 3056, 3057, 3059, 3065, 3068, 3072, 3092, 3093, 3096, 3134, 3263, 3267, 3499
Zero-point energy: 994 kJ/mol
Entropy at 298.15 K (vibrations below 60 cm^-1 counted as 60): 541.9 J/(mol K)
Rotational constants (GHz): 0.714, 0.234, 0.184

c1nncn1CN[C@@H]1CNC[C@H]2CNCCC[C@@H]21, C12H22N6

Frequencies (harmonic, cm-1): 26, 45, 62, 77, 97, 118, 143, 173, 200, 242, 288, 313, 328, 340, 352, 372, 401, 428, 471, 487, 546, 554, 603, 639, 646, 689, 692, 746, 756, 762, 809, 823, 828, 850, 868, 889, 893, 912, 954, 957, 985, 1001, 1011, 1029, 1032, 1054, 1067, 1087, 1097, 1112, 1134, 1156, 1161, 1180, 1190, 1193, 1200, 1210, 1222, 1238, 1253, 1265, 1288, 1294, 1312, 1318, 1325, 1348, 1354, 1361, 1376, 1382, 1386, 1389, 1396, 1397, 1407, 1417, 1434, 1436, 1478, 1482, 1484, 1486, 1488, 1490, 1491, 1496, 1501, 1508, 1513, 1556, 2921, 2957, 2980, 3003, 3014, 3018, 3023, 3031, 3034, 3060, 3066, 3072, 3077, 3081, 3101, 3102, 3128, 3258, 3264, 3524, 3548, 3554
Zero-point energy: 937 kJ/mol
Entropy at 298.15 K (vibrations below 60 cm^-1 counted as 60): 529.5 J/(mol K)
Rotational constants (GHz): 0.988, 0.224, 0.200

c1nncn1CN[C@@H]1CNC[C@H]2CNCCC[C@H]21, C12H22N6

Frequencies (harmonic, cm-1): 18, 46, 62, 79, 93, 140, 160, 188, 239, 246, 270, 282, 318, 359, 368, 392, 420, 431, 496, 505, 533, 542, 576, 645, 657, 688, 713, 744, 772, 798, 823, 836, 849, 860, 872, 888, 905, 923, 954, 969, 980, 1000, 1008, 1016, 1037, 1064, 1074, 1083, 1095, 1101, 1111, 1146, 1157, 1170, 1185, 1205, 1207, 1215, 1224, 1233, 1253, 1267, 1279, 1299, 1308, 1332, 1344, 1346, 1360, 1373, 1380, 1385, 1388, 1393, 1402, 1403, 1412, 1416, 1432, 1439, 1479, 1482, 1490, 1491, 1494, 1495, 1498, 1504, 1505, 1508, 1513, 1562, 2927, 2930, 2943, 2985, 3009, 3016, 3027, 3027, 3028, 3048, 3065, 3073, 3074, 3076, 3082, 3088, 3095, 3262, 3278, 3503, 3518, 3568
Zero-point energy: 938 kJ/mol
Entropy at 298.15 K (vibrations below 60 cm^-1 counted as 60): 523.3 J/(mol K)
Rotational constants (GHz): 0.536, 0.406, 0.287